# Bonds broken and formed (calculated, isolated molecules, 298.15 K, bond dissociation enthalpies in kJ/mol, machine-learned potential, ±2 kJ/mol)

C=CN1CCN(CO)CC1 + hydrogen peroxide (OO) -> OCO + C=CN1CCN(O)CC1; broken C-N in C=CN1CCN(CO)CC1 318, O-O in hydrogen peroxide (OO) 210; formed C-O in OCO 413, N-O in C=CN1CCN(O)CC1 266; ΔH 528 - 679 = -151 kJ/mol